Calculated isomers (isolated molecules, 298.15 K, machine-learned potential, ±0.2 kcal/mol)

**C11H15NOS**

isomer: relative enthalpy (kcal/mol)
c1onc2c1CS[C@H]1CCCCC[C@@H]21: 0.0
c1onc2c1CS[C@H]1CCCCC[C@H]21: 0.0

**C5H8O3S**

CC(=O)[C@]1(O)SC[C@@H]1O: 0.0
CC(=O)[C@]1(O)SC[C@H]1O: 0.4

**C12H12**

C#C/C(C)=C\c1ccc(C)cc1: 0.0
C#C/C(C)=C/c1ccc(C)cc1: 1.0

**C12H14ClNO**

CN(C)CC(=O)/C=C/c1ccc(Cl)cc1: 0.0
CN(C)CC(=O)/C=C\c1ccc(Cl)cc1: 5.2